Computed tautomeric equilibria (gas phase, 298.15 K, from a machine-learned potential, ±0.6 kcal/mol)

tautomer A: tautomer B, ΔH (A to B) (kcal/mol), ΔG (A to B) (kcal/mol)
Oc1cc(CCl)ccn1: O=c1cc(CCl)cc[nH]1, 0.2, 0.1
COC(=O)c1c[nH]c(C)n1: COC(=O)C1C=NC(C)=N1, 19.4, 19.6
COC(=O)c1c[nH]c(C)n1: C=C1NC=C(C(=O)OC)N1, 24.2, 24.1
COC(=O)c1c[nH]c(C)n1: COC(=O)c1cnc(C)[nH]1, -2.9, -2.9
COC(=O)c1c[nH]c(C)n1: C=C1N=CC(C(=O)OC)N1, 27.1, 27.7
CC(=O)OCOc1cccc(C(N)=O)c1: C=C(O)OCOc1cccc(C(=N)O)c1, 36.9, 37.9
CC(=O)OCOc1cccc(C(N)=O)c1: CC(=O)OCOc1cccc(C(=N)O)c1, 12.0, 12.3
CC(=O)OCOc1cccc(C(N)=O)c1: C=C(O)OCOc1cccc(C(N)=O)c1, 25.2, 25.9
CCNc1cc(OCC)nc(C(F)(F)F)n1: CCN=c1cc(OCC)nc(C(F)(F)F)[nH]1, 17.9, 17.8
CCNc1cc(OCC)nc(C(F)(F)F)n1: CCN=c1cc(OCC)[nH]c(C(F)(F)F)n1, 24.0, 23.9
O=[N+]([O-])C1C=CC(c2ccc(Cl)cc2)C=C1: [O-][N+](O)=C1C=CC(c2ccc(Cl)cc2)C=C1, 1.4, 1.5
COc1c[nH]c(Cl)n1: COc1cnc(Cl)[nH]1, 2.3, 2.6